## Computed tautomeric equilibria (gas phase, 298.15 K, ±1.9 kJ/mol)

tautomer A	tautomer B	ΔH (A to B) (kJ/mol)	ΔG (A to B) (kJ/mol)
C#CC=C(O)C=C(O)C=C	C#CCC(=O)C=C(O)C=C	-33	-34
C#CC=C(O)CC(=O)C=C	C#CCC(=O)C=C(O)C=C	-34	-34
C#CCC(O)=CC(=O)C=C	C#CCC(=O)C=C(O)C=C	-4	-3
C#CCC(=O)CC(=O)C=C	C#CCC(=O)C=C(O)C=C	-20	-17